**Tautomers (computed, isolated molecules, 298.15 K, ±0.7 kcal/mol)**

| tautomer A | tautomer B | ΔH (A to B) (kcal/mol) | ΔG (A to B) (kcal/mol) | B at equilibrium (%) |
| --- | --- | --- | --- | --- |
| C#CC1CCC(C(F)(F)F)C(C(=N)O)C1 | C#CC1CCC(C(F)(F)F)C(C(N)=O)C1 | -14.4 | -14.4 | >99 |
| C#CC1CCC(C(F)(F)F)C(=C(N)O)C1 | C#CC1CCC(C(F)(F)F)C(C(N)=O)C1 | -23.2 | -23.2 | >99 |
| FC(F)CN=c1ncs[nH]1 | FC(F)CNc1ncsn1 | -22.4 | -22.8 | >99 |